**Reaction enthalpies from bond strengths, calculated (gas phase, 298.15 K, bond dissociation enthalpies in kJ/mol, ±3 kJ/mol)**

CC(C)c1cccc(C(=O)CC#N)c1 + C → CC(=O)CC#N + CC(C)c1ccccc1: ΔH 23.5 kJ/mol
  broken: C-C in CC(C)c1cccc(C(=O)CC#N)c1 420.4, C-H in C 438.0
  formed: C-C in CC(=O)CC#N 364.9, C-H in CC(C)c1ccccc1 470.0